# Acidities, computed (gas phase, 298.15 K, ±0.5 kcal/mol)

## CC(=O)C1C=CC(CO)C=C1

| ion formed | atom | deprotonation enthalpy (kcal/mol) |
| --- | --- | --- |
| CC(=O)[C-]1C=CC(CO)C=C1 | C | 340.5 |
| [CH2-]C(=O)C1C=CC(CO)C=C1 | C | 359.2 |
| CC(=O)C1C=CC(C[O-])C=C1 | O | 363.1 |

## CC(=O)C1C=CCC=C1

| ion formed | atom | deprotonation enthalpy (kcal/mol) |
| --- | --- | --- |
| CC(=O)[C-]1C=CCC=C1 | C | 346.4 |
| [CH2-]C(=O)C1C=CCC=C1 | C | 364.4 |